**Bond dissociation enthalpy by substituent, computed (gas phase, 298.15 K, ±2 kJ/mol)**

substituent,molecule,product,bond dissociation enthalpy (kJ/mol)
phenoxy,C=CC(=O)COc1ccccc1,C=[C]C(=O)COc1ccccc1 + [H],449
trifluoromethoxy,C=CC(=O)COC(F)(F)F,C=[C]C(=O)COC(F)(F)F + [H],450
2-thienyl,C=CC(=O)Cc1cccs1,C=[C]C(=O)Cc1cccs1 + [H],450
cyano,C=CC(=O)CC#N,C=[C]C(=O)CC#N + [H],451
methylsulfinyl,C=CC(=O)CS(C)=O,C=[C]C(=O)CS(C)=O + [H],451
4-methylphenyl,C=CC(=O)Cc1ccc(C)cc1,C=[C]C(=O)Cc1ccc(C)cc1 + [H],451
methoxy,C=CC(=O)COC,C=[C]C(=O)COC + [H],452
amino,C=CC(=O)CN,C=[C]C(=O)CN + [H],452
acetoxy,C=CC(=O)COC(C)=O,C=[C]C(=O)COC(C)=O + [H],453
trimethylsilyl,C=CC(=O)C[Si](C)(C)C,C=[C]C(=O)C[Si](C)(C)C + [H],453
formyl,C=CC(=O)CC=O,C=[C]C(=O)CC=O + [H],453
2-oxopropyl,C=CC(=O)CCC(C)=O,C=[C]C(=O)CCC(C)=O + [H],453
aminomethyl,C=CC(=O)CCN,C=[C]C(=O)CCN + [H],453
methyl,C=CC(=O)CC,C=[C]C(=O)CC + [H],454
dihydroxyboryl,C=CC(=O)CB(O)O,C=[C]C(=O)CB(O)O + [H],454
hydroxymethyl,C=CC(=O)CCO,C=[C]C(=O)CCO + [H],454
H,C=CC(C)=O,C=[C]C(C)=O + [H],455
fluoromethyl,C=CC(=O)CCF,C=[C]C(=O)CCF + [H],455
propargyl,C#CCCC(=O)C=C,C#CCCC(=O)[C]=C + [H],456
methoxycarbonyl,C=CC(=O)CC(=O)OC,C=[C]C(=O)CC(=O)OC + [H],467

substituent,molecule,product,bond dissociation enthalpy (kJ/mol)
fluoro,CC(N)C(=O)OCF,CC(N)[C]=O + [O]CF,393
chloro,CC(N)C(=O)OCCl,CC(N)[C]=O + [O]CCl,401
bromo,CC(N)C(=O)OCBr,CC(N)[C]=O + [O]CBr,401
methoxy,COCOC(=O)C(C)N,COC[O] + CC(N)[C]=O,402
hydroxy,CC(N)C(=O)OCO,CC(N)[C]=O + [O]CO,411
mercapto,CC(N)C(=O)OCS,CC(N)[C]=O + [O]CS,413
tert-butyl,CC(N)C(=O)OCC(C)(C)C,CC(N)[C]=O + CC(C)(C)C[O],413
aminomethyl,CC(N)C(=O)OCCN,CC(N)[C]=O + NCC[O],414
amino,CC(N)C(=O)OCN,CC(N)[C]=O + NC[O],414
trifluoromethyl,CC(N)C(=O)OCC(F)(F)F,CC(N)[C]=O + [O]CC(F)(F)F,415
ethynyl,C#CCOC(=O)C(C)N,C#CC[O] + CC(N)[C]=O,415
cyclopropyl,CC(N)C(=O)OCC1CC1,CC(N)[C]=O + [O]CC1CC1,415
methylsulfonyl,CC(N)C(=O)OCS(C)(=O)=O,CC(N)[C]=O + CS(=O)(=O)C[O],416
ethyl,CCCOC(=O)C(C)N,CCC[O] + CC(N)[C]=O,416
H,COC(=O)C(C)N,C[O] + CC(N)[C]=O,416
formyl,CC(N)C(=O)OCC=O,CC(N)[C]=O + [O]CC=O,417
phenyl,CC(N)C(=O)OCc1ccccc1,CC(N)[C]=O + [O]Cc1ccccc1,417
benzyl,CC(N)C(=O)OCCc1ccccc1,CC(N)[C]=O + [O]CCc1ccccc1,417
acetamido,CC(=O)NCOC(=O)C(C)N,CC(=O)NC[O] + CC(N)[C]=O,420
methoxycarbonyl,COC(=O)COC(=O)C(C)N,COC(=O)C[O] + CC(N)[C]=O,425